Calculated conformers (isolated molecules, atoms numbered as in the SMILES, hydrogens last, from a machine-learned potential, ±0.1 kcal/mol)

**CC(=O)Oc1ccc(CN)o1**

conformer	shape	relative energy (kcal/mol)
1	C1-C2-O4-C5 -180°; C2-O4-C5-C6 -1°; C7-C8-C9-N10 113°; C8-C9-N10-H19 -56°	0.00
2	C1-C2-O4-C5 -178°; C2-O4-C5-C6 -106°; C7-C8-C9-N10 114°; C8-C9-N10-H19 61°	0.08
3	C1-C2-O4-C5 -179°; C2-O4-C5-C6 -105°; C7-C8-C9-N10 1°; C8-C9-N10-H19 -60°	0.97
4	C1-C2-O4-C5 -180°; C2-O4-C5-C6 0°; C7-C8-C9-N10 -14°; C8-C9-N10-H19 -69°	1.13

**CC(=O)Oc1ccc(OC(F)(F)F)o1**

conformer	shape	relative energy (kcal/mol)
1	C1-C2-O4-C5 -179°; C2-O4-C5-C6 0°; C7-C8-O9-C10 -85°; C8-O9-C10-F11 -175°	0.00
2	C1-C2-O4-C5 179°; C2-O4-C5-C6 0°; C7-C8-O9-C10 -84°; C8-O9-C10-F11 -174°	0.00
3	C1-C2-O4-C5 -177°; C2-O4-C5-C6 -103°; C7-C8-O9-C10 87°; C8-O9-C10-F11 175°	0.30
4	C1-C2-O4-C5 -180°; C2-O4-C5-C6 1°; C7-C8-O9-C10 0°; C8-O9-C10-F11 61°	1.25
5	C1-C2-O4-C5 180°; C2-O4-C5-C6 0°; C7-C8-O9-C10 -179°; C8-O9-C10-F11 60°	2.95

**CC(=O)Oc1ccc(OS(=O)(=O)O)o1**

conformer	shape	relative energy (kcal/mol)
1	C1-C2-O4-C5 -179°; C2-O4-C5-C6 0°; C7-C8-O9-S10 119°; C8-O9-S10-O11 -168°; O9-S10-O13-H20 -71°	0.00
2	C1-C2-O4-C5 180°; C2-O4-C5-C6 -2°; C7-C8-O9-S10 80°; C8-O9-S10-O11 -51°; O9-S10-O13-H20 75°	0.36
3	C1-C2-O4-C5 179°; C2-O4-C5-C6 111°; C7-C8-O9-S10 -70°; C8-O9-S10-O11 -170°; O9-S10-O13-H20 -74°	0.37
4	C1-C2-O4-C5 -179°; C2-O4-C5-C6 0°; C7-C8-O9-S10 -5°; C8-O9-S10-O11 -67°; O9-S10-O13-H20 86°	3.21